Geometry, computed (isolated molecules, Å, at the energy minimum)

39
C14H17FN4O3
H 2.7818 -0.5203 5.2173
H -4.3093 -1.3630 -5.2318
F -0.9199 2.0316 -3.7955
H 0.2805 1.7918 0.8881
H 0.9399 -0.7380 -0.6785
H 1.5133 0.6731 4.8895
O 1.6570 -0.9330 3.6021
N -2.6830 1.4283 -4.9981
H 1.8173 2.2768 2.8324
H 0.1883 0.3709 3.0228
H -0.7992 -1.3470 -2.1275
H -1.1079 -1.6704 0.3154
C 2.2815 0.0378 4.4297
C -1.8443 1.1253 -4.0477
H 3.2529 2.0995 1.8360
C 1.8266 0.4891 1.6439
C 0.2364 -0.0445 -0.2125
H -0.2251 -1.9655 2.4664
N 0.2879 -1.3766 1.8227
C -1.8090 -0.0990 -3.3456
N -0.9125 -0.3614 -2.3308
C -2.7058 -1.0474 -3.8224
C -0.6827 0.5219 -1.2704
H 4.0699 0.2608 3.2809
H 1.6408 1.5995 -0.2008
C 1.0001 1.0651 0.5029
C 2.5487 1.5508 2.4631
H -3.6119 -3.0258 -3.6931
C 3.2589 0.8954 3.6434
C -2.7858 -2.4182 -3.2932
O -2.0128 -2.8871 -2.4810
C -3.5785 -0.6619 -4.8489
H 2.5598 -0.2185 1.2441
C -0.5981 -0.8380 0.8023
C 0.9286 -0.3199 2.5669
H 3.6950 1.6459 4.3047
N -3.5964 0.5341 -5.4062
O -1.2178 1.6012 -1.2025
H -1.3650 -0.1633 1.2120
SMILES: O=Cc1cnnc(F)c1NC(=O)[C@@H]1CN[C@H]2OCCC[C@@H]2C1